Bonds broken and formed (calculated, isolated molecules, 298.15 K, bond dissociation enthalpies in kcal/mol, machine-learned potential, ±0.6 kcal/mol)

CC(=O)OC1CCC(=O)C(OC(C)=O)C1 + C (methane) → CC(=O)OC1CCC(=O)C(C)C1 + CC(=O)O (acetic acid)
Broken: C-O in CC(=O)OC1CCC(=O)C(OC(C)=O)C1 80.8, C-H in C (methane) 104.7
Formed: C-C in CC(=O)OC1CCC(=O)C(C)C1 81.9, O-H in CC(=O)O (acetic acid) 109.3
ΔH = 185.5 - 191.2 = -5.7 kcal/mol